**Electron affinities of radicals, computed (gas phase, 298.15 K, ±0.02 eV)**

radical: anion | electron affinity (eV)
[CH2]C(=O)NCNS(=O)(=O)CC(C)(C)C: [CH2-]C(=O)NCNS(=O)(=O)CC(C)(C)C | 2.135
[CH2]C(=O)NCNS(=O)(=O)CC(C)=O: [CH2-]C(=O)NCNS(=O)(=O)CC(C)=O | 2.208
[CH2]C(=O)NCNS(=O)(=O)CC(C)C: [CH2-]C(=O)NCNS(=O)(=O)CC(C)C | 2.209
CC(=O)NCNS(=O)(=O)[CH]C(C)C: CC(=O)NCNS(=O)(=O)[CH-]C(C)C | 2.320
CC(=O)NCNS(=O)(=O)[CH]C(C)(C)C: CC(=O)NCNS(=O)(=O)[CH-]C(C)(C)C | 2.324
[CH2]C(=O)NCNS(=O)(=O)CC(F)(F)F: [CH2-]C(=O)NCNS(=O)(=O)CC(F)(F)F | 2.407
[CH2]C(=O)OCNS(=O)(=O)CC(C)=O: [CH2-]C(=O)OCNS(=O)(=O)CC(C)=O | 2.467
[CH2]C(=O)NCNS(=O)(=O)CC=O: [CH2-]C(=O)NCNS(=O)(=O)CC=O | 2.474
[CH2]C(=O)NCNS(=O)(=O)CC#N: [CH2-]C(=O)NCNS(=O)(=O)CC#N | 2.564
[CH2]C(=O)CS(=O)(=O)NCOC(C)=O: [CH2-]C(=O)CS(=O)(=O)NCOC(C)=O | 2.853
CC(=O)[CH]S(=O)(=O)NCOC(C)=O: CC(=O)[CH-]S(=O)(=O)NCOC(C)=O | 3.137
[CH2]C(=O)CS(=O)(=O)NCNC(C)=O: [CH2-]C(=O)CS(=O)(=O)NCNC(C)=O | 3.224
CC(=O)NCNS(=O)(=O)[CH]C(F)(F)F: CC(=O)NCNS(=O)(=O)[CH-]C(F)(F)F | 3.300
CC(=O)[CH]S(=O)(=O)NCNC(C)=O: CC(=O)[CH-]S(=O)(=O)NCNC(C)=O | 3.390
CC(=O)[CH]S(=O)(=O)NC[N+](=O)[O-]: CC(=O)[CH-]S(=O)(=O)NC[N+](=O)[O-] | 3.398
CC(=O)NCNS(=O)(=O)[CH]C#N: CC(=O)NCNS(=O)(=O)[CH-]C#N | 3.416
CC(=O)[N]CNS(=O)(=O)CC(C)(C)C: CC(=O)[N-]CNS(=O)(=O)CC(C)(C)C | 3.434
CC(=O)[N]CNS(=O)(=O)CC(C)C: CC(=O)[N-]CNS(=O)(=O)CC(C)C | 3.455
CC(=O)NC[N]S(=O)(=O)CC(C)C: CC(=O)NC[N-]S(=O)(=O)CC(C)C | 3.489
CC(=O)NC[N]S(=O)(=O)CC(C)(C)C: CC(=O)NC[N-]S(=O)(=O)CC(C)(C)C | 3.501
CC(=O)NCNS(=O)(=O)[CH]C=O: CC(=O)NCNS(=O)(=O)[CH-]C=O | 3.521
CC(=O)[N]CNS(=O)(=O)CC(F)(F)F: CC(=O)[N-]CNS(=O)(=O)CC(F)(F)F | 3.722
CC(=O)CS(=O)(=O)NC[N]C(C)=O: CC(=O)CS(=O)(=O)NC[N-]C(C)=O | 3.754
CC(=O)[N]CNS(=O)(=O)CC=O: CC(=O)[N-]CNS(=O)(=O)CC=O | 3.779
CC(=O)CS(=O)(=O)[N]CNC(C)=O: CC(=O)CS(=O)(=O)[N-]CNC(C)=O | 3.800
CC(=O)NC[N]S(=O)(=O)CC=O: CC(=O)NC[N-]S(=O)(=O)CC=O | 3.841
CC(=O)NC[N]S(=O)(=O)CC(F)(F)F: CC(=O)NC[N-]S(=O)(=O)CC(F)(F)F | 3.873
CC(=O)CS(=O)(=O)[N]COC(C)=O: CC(=O)CS(=O)(=O)[N-]COC(C)=O | 3.874
CC(=O)[N]CNS(=O)(=O)CC#N: CC(=O)[N-]CNS(=O)(=O)CC#N | 3.895
CC(=O)NC[N]S(=O)(=O)CC#N: CC(=O)NC[N-]S(=O)(=O)CC#N | 4.010
CC(=O)CS(=O)(=O)[N]C[N+](=O)[O-]: CC(=O)CS(=O)(=O)[N-]C[N+](=O)[O-] | 4.289